Distorted molecules, computed positions (Å) and forces (meV/Å, ±9). Atoms in the order of the SMILES, hydrogens last

# Clc1cccc(/C=C/Br)c1

Energy above the relaxed shape: 2498 meV

atom,x (Å),y (Å),z (Å),Fx (meV/Å),Fy (meV/Å),Fz (meV/Å)
Cl1,-1.695,-2.914,-1.137,2,-7,6
C2,-1.198,-1.280,-0.852,-46,23,-25
C3,-1.856,-0.248,-1.510,12,-1,14
C4,-1.458,1.059,-1.262,37,-15,25
C5,-0.418,1.322,-0.378,52,29,23
C6,0.249,0.281,0.270,31,-380,-66
C7,1.357,0.611,1.174,-8266,8261,-4334
C8,2.246,0.051,1.710,7441,-13869,2435
Br9,3.646,0.250,2.783,1457,1236,1353
C10,-0.161,-1.035,0.032,99,47,95
H11,-2.663,-0.469,-2.193,-6,-11,-4
H12,-1.961,1.874,-1.761,-4,5,0
H13,-0.113,2.343,-0.193,3,-11,7
H14,1.455,1.654,1.451,-840,939,-407
H15,2.260,-1.316,1.402,-40,3731,870
H16,0.306,-1.868,0.538,69,23,9

# C=C[C@@H](N/C=C/CC)[S@@](C)=O

Energy above the relaxed shape: 453 meV

atom,x (Å),y (Å),z (Å),Fx (meV/Å),Fy (meV/Å),Fz (meV/Å)
C1,1.262,1.726,1.553,1339,161,1690
C2,0.338,1.870,0.620,-492,-40,432
C3,0.277,1.073,-0.621,-387,1968,-960
N4,-1.074,0.762,-1.032,693,-544,-698
C5,-1.626,-0.393,-0.431,-282,1761,-1673
C6,-1.226,-0.981,0.659,1150,-1560,2361
C7,-1.957,-2.189,1.253,1077,1131,186
C8,-1.066,-3.431,1.295,-223,-102,-1692
S9,0.836,2.277,-2.020,270,657,3207
C10,2.557,1.953,-1.798,1447,665,144
O11,0.443,1.631,-3.235,-931,-1289,-2826
H12,2.085,1.001,1.458,-473,273,-60
H13,1.289,2.316,2.513,-220,-584,-1339
H14,-0.463,2.567,0.791,-241,200,-179
H15,1.007,0.287,-0.603,192,-851,-166
H16,-1.135,0.741,-2.077,98,-102,1187
H17,-2.516,-0.668,-0.947,-637,-505,-149
H18,-0.295,-0.667,1.191,-925,-204,-529
H19,-2.838,-2.350,0.647,-320,-241,70
H20,-2.249,-1.925,2.286,-118,-200,-438
H21,-0.140,-3.270,1.825,197,158,236
H22,-0.798,-3.750,0.240,-302,322,1201
H23,-1.615,-4.230,1.763,-23,-471,184
H24,2.901,2.197,-0.778,-379,8,-341
H25,2.798,0.917,-2.006,-155,-163,-182
H26,3.109,2.615,-2.497,-355,-448,335

# C=C[C@@H](Cl)OC/C=C/CC(C)=O

Energy above the relaxed shape: 350 meV

atom,x (Å),y (Å),z (Å),Fx (meV/Å),Fy (meV/Å),Fz (meV/Å)
C1,-1.212,-3.246,0.051,-1837,-1663,-805
C2,-0.122,-3.164,0.765,2141,-1546,499
C3,0.466,-1.871,1.130,1242,-290,337
Cl4,0.358,-1.709,2.931,-3,111,325
O5,1.828,-1.817,0.741,-1721,-1325,243
C6,2.358,-0.544,0.853,2291,547,252
C7,1.772,0.384,-0.111,-954,1310,-584
C8,0.900,1.344,0.254,1403,-1033,-75
C9,0.183,2.178,-0.690,-1922,1225,-71
C10,-1.296,1.725,-0.826,866,1803,-529
C11,-2.217,2.699,-1.531,187,-450,282
O12,-1.670,0.682,-0.400,-597,-1587,616
H13,-1.665,-4.227,-0.237,625,946,318
H14,-1.787,-2.390,-0.225,-127,584,-170
H15,0.480,-4.079,1.054,-851,1217,-285
H16,-0.092,-1.046,0.752,-377,581,-334
H17,3.434,-0.675,0.634,-422,33,95
H18,2.319,-0.159,1.875,-332,-50,42
H19,2.003,0.250,-1.177,-115,-57,443
H20,0.679,1.481,1.300,-93,-61,235
H21,0.539,2.193,-1.697,674,-308,-715
H22,0.153,3.246,-0.411,43,-318,122
H23,-3.165,2.234,-1.702,-516,-371,-106
H24,-2.389,3.552,-0.893,145,410,107
H25,-1.805,3.010,-2.477,252,291,-240

# C=CO[C@@H](C#CC)/C=C/C(C)(C)C

Energy above the relaxed shape: 7864 meV

atom,x (Å),y (Å),z (Å),Fx (meV/Å),Fy (meV/Å),Fz (meV/Å)
C1,1.248,-0.415,4.209,12376,4901,557
C2,2.159,0.173,3.212,-4452,-3248,1360
O3,1.892,0.169,1.826,184,-208,1759
C4,0.622,-0.467,1.419,419,-262,4136
C5,-0.470,0.402,1.874,-5808,3912,1639
C6,-1.469,1.143,2.262,7466,-5472,-3634
C7,-2.520,1.973,2.639,-4580,-2126,-3333
C8,0.755,-0.768,0.065,-2881,1785,-9475
C9,-0.126,-0.243,-1.054,1910,172,7279
C10,-0.013,-0.429,-2.534,-1566,5831,4823
C11,1.042,-1.272,-2.898,6244,2524,497
C12,-1.314,-0.900,-2.865,43,-7257,-707
C13,0.126,1.177,-3.055,-8270,-7784,134
H14,1.775,-0.515,5.264,-1428,348,-2302
H15,0.399,-0.775,4.071,-7281,-2894,-1378
H16,3.169,0.437,3.465,58,337,-155
H17,0.515,-1.488,1.927,356,1304,82
H18,-2.398,2.195,3.570,896,2344,5593
H19,-3.494,1.348,2.758,1360,639,-591
H20,-2.827,2.787,2.008,488,426,-263
H21,1.602,-1.287,-0.379,105,-238,1004
H22,-0.973,0.433,-0.553,1556,-1469,-1704
H23,1.140,-1.257,-3.948,455,-605,-1231
H24,1.161,-2.204,-2.424,-330,-1163,347
H25,2.121,-0.548,-2.433,-2762,-2368,-1589
H26,-1.298,-2.193,-2.370,-212,3457,-1327
H27,-1.248,-1.144,-3.888,-909,-163,-1688
H28,-2.253,-0.621,-2.553,-1549,1634,822
H29,-0.757,1.624,-2.723,-1221,886,502
H30,0.057,0.977,-4.019,63,61,-4729
H31,0.875,1.571,-2.752,9272,4697,3569

# N[C@@H](O)/C=C\[C@H]1CO1

Energy above the relaxed shape: 3196 meV

atom,x (Å),y (Å),z (Å),Fx (meV/Å),Fy (meV/Å),Fz (meV/Å)
N1,0.138,1.492,-2.307,-2593,-2860,3869
C2,0.364,0.458,-1.123,-53,5320,-3627
O3,1.776,0.389,-1.009,-1089,-3095,1504
C4,-0.227,1.229,-0.039,82,-6300,8504
C5,-0.330,0.512,1.392,-201,4752,-6483
C6,-0.042,-0.838,1.726,-1885,-829,-4696
C7,-0.688,-1.927,0.886,-1492,-3422,3467
O8,0.631,-1.688,0.741,2246,1204,-1
H9,0.403,1.040,-3.103,1429,-558,-2653
H10,0.582,2.309,-2.006,1165,1106,-269
H11,-0.191,-0.451,-1.297,420,-368,-367
H12,1.761,-0.431,-0.425,1208,1207,-714
H13,-0.664,2.140,0.074,-793,2576,-779
H14,-0.854,1.135,2.113,309,-258,145
H15,0.065,-0.947,2.710,1058,-1494,3668
H16,-1.421,-1.894,0.112,-72,1154,-851
H17,-0.873,-2.948,1.437,264,1866,-717

# FC(F)(F)O[C@@H]1CC[C@H]([SiH3])C1

Energy above the relaxed shape: 888 meV

atom,x (Å),y (Å),z (Å),Fx (meV/Å),Fy (meV/Å),Fz (meV/Å)
F1,-2.906,0.664,1.126,250,-550,957
C2,-2.385,-0.471,1.616,37,158,2228
F3,-3.232,-1.450,1.266,431,554,897
F4,-2.379,-0.371,3.199,-26,-328,-5145
O5,-1.140,-0.696,1.198,-649,118,1263
C6,-0.958,-0.709,-0.244,-1,46,-312
C7,0.185,-1.669,-0.517,-19,-22,67
C8,1.423,-0.826,-0.224,11,28,58
C9,1.084,0.528,-0.877,-11,-11,-20
Si10,2.030,1.971,-0.155,15,30,20
C11,-0.455,0.663,-0.720,8,17,12
H12,-1.896,-1.010,-0.705,-6,-8,16
H13,0.099,-2.576,0.077,7,-2,-4
H14,0.165,-1.940,-1.574,-23,11,-8
H15,1.536,-0.718,0.858,4,-9,-29
H16,2.342,-1.259,-0.614,-11,-5,-6
H17,1.319,0.456,-1.943,-8,-1,17
H18,3.484,1.795,-0.348,-5,-5,-1
H19,1.737,2.045,1.292,-1,3,-10
H20,1.614,3.238,-0.792,1,-15,-3
H21,-0.747,1.419,0.008,2,-2,1
H22,-0.924,0.933,-1.665,-7,-7,3

# CN(CCN)C(=O)CC1CC1

Energy above the relaxed shape: 1107 meV

atom,x (Å),y (Å),z (Å),Fx (meV/Å),Fy (meV/Å),Fz (meV/Å)
C1,0.824,1.526,-1.160,-34,9,26
N2,-0.473,1.199,-0.605,28,7,-22
C3,-1.566,1.090,-1.557,30,-5,-50
C4,-1.491,-0.195,-2.383,-331,101,315
N5,-1.476,-1.428,-1.608,-3802,-351,2582
C6,-0.687,0.797,0.681,-38,-16,17
O7,-1.793,0.446,1.071,17,37,39
C8,0.501,0.737,1.621,-4,11,-28
C9,1.350,-0.481,1.337,21,-2,-21
C10,0.780,-1.831,1.673,5,7,-1
C11,1.913,-1.266,2.486,-6,-8,19
H12,0.714,2.366,-1.845,2,5,-9
H13,1.518,1.816,-0.380,12,-4,6
H14,1.256,0.690,-1.714,8,-12,-10
H15,-1.536,1.961,-2.216,7,29,-7
H16,-2.492,1.111,-0.989,-9,-25,-14
H17,-0.602,-0.185,-3.016,80,-71,17
H18,-2.349,-0.216,-3.057,2,4,2
H19,-0.643,-1.458,-1.032,-164,81,366
H20,-2.481,-1.423,-0.756,4191,212,-3248
H21,1.101,1.647,1.593,0,-6,4
H22,0.070,0.652,2.617,-3,2,18
H23,1.968,-0.431,0.450,-12,-4,13
H24,0.996,-2.658,1.014,-3,-1,-4
H25,-0.205,-1.841,2.117,4,-6,0
H26,2.889,-1.710,2.369,-3,6,1
H27,1.688,-0.914,3.482,3,-3,-8